**Enthalpies of isomers, calculated (isolated molecules, 298.15 K)**

**C13H19N7O (±4 kJ/mol)**

isomer: enthalpy above the lowest of these (kJ/mol)
C=C[C@@H](Cc1nnco1)[C@@H](CN)c1ncnnc1N(C)C: 0.0
CN(N)c1cnc(CCCc2onc3c2NCCC3)nn1: 37.7

**C16H24N4OS (±1.3 kJ/mol)**

CC[C@@]1(C(N)=O)C[C@H]2NCCC[C@]21Sc1ccccc1NN: 0.0
CC[C@@]1(C(N)=O)C[C@@H]2NCCC[C@@]21Sc1ccccc1NN: 5.9
CC[C@@]1(C(N)=O)C[C@@H]2NCCC[C@]21Sc1ccccc1NN: 33.1
CC[C@@]1(C(N)=O)C[C@H]2NCCC[C@@]21Sc1ccccc1NN: 33.3

**C7H10O5 (±0.9 kJ/mol)**

O=C(O)C[C@@H](O)/C=C/C(=O)CO: 0.0
O=C(O)C[C@@H](O)/C=C\C(=O)CO: 0.2

**C9H16N2O2 (±1 kJ/mol)**

CC(=O)NCC(=O)/N=C/C(C)(C)C: 0.0
CC(=O)NCC(=O)/N=C\C(C)(C)C: 13.0

**C14H20F2N3O2P (±1.3 kJ/mol)**

C=CCOC(=O)N(C[C@@H](NC)[P@](C)c1ccccn1)C(F)F: 0.0
C=CCOC(=O)N(C[C@@H](NC)[P@@](C)c1ccccn1)C(F)F: 1.7

**C13H13N (±1 kJ/mol)**

N#CC/C=C/c1cccc(C2CC2)c1: 0.0
N#CC/C=C\c1cccc(C2CC2)c1: 5.2

**C14H13N3O2 (±1.2 kJ/mol)**

COc1cc(/C=N/O)ccc1/N=N/c1ccccc1: 0.0
COc1cc(/C=N\O)ccc1/N=N/c1ccccc1: 9.5

**C8H12 (±1.5 kJ/mol)**

C=CC/C=C/CC=C: 0.0
CC#C/C(C)=C\CC: 1.0
C=C/C(=C\C)C1CC1: 2.5
C=CC=C=CCCC: 23.1
CC=C=CC1CCC1: 52.4
C=C=CCC1CCC1: 58.9